# Geometry (computed, gas phase, Å, at the energy minimum)

## CS(=O)(=O)[N@@]1C[C@@H]1c1ccc([N+](=O)[O-])cc1, C9H10N2O4S

Rotational constants (GHz): 1.563, 0.186, 0.182

26
CS(=O)(=O)[N@@]1C[C@@H]1c1ccc([N+](=O)[O-])cc1 C9H10N2O4S
N -2.104 -0.081 4.089
H 3.841 -1.334 -2.330
C 3.132 -0.827 -1.680
C -2.101 -1.006 1.813
H 2.577 -1.549 -1.088
H -0.549 2.173 -1.667
C -1.618 -0.061 2.703
C -0.689 0.900 2.334
O 1.301 -0.940 -3.523
S 2.014 0.022 -2.736
H -0.418 1.135 -3.184
H -0.411 -0.913 -1.878
H -0.337 1.611 3.064
O 2.687 1.101 -3.379
N 1.010 0.703 -1.586
C -0.247 1.240 -2.121
H 3.634 -0.098 -1.052
C -0.255 -0.004 -1.311
O -2.889 -0.963 4.400
H 0.506 1.638 0.714
C -0.705 -0.023 0.102
H -2.820 -1.737 2.147
O -1.692 0.787 4.844
C -1.636 -0.979 0.506
C -0.232 0.912 1.024
H -1.998 -1.708 -0.206

## CS(=O)(=O)[N@@]1C[C@@H]1c1ccccc1, C9H11NO2S

Rotational constants (GHz): 1.897, 0.364, 0.357

24
CS(=O)(=O)[N@@]1C[C@@H]1c1ccccc1 C9H11NO2S
O -0.694 2.498 3.102
S -1.125 1.339 2.392
H 1.342 -1.548 -4.219
C 0.572 -2.286 -2.356
H -2.673 0.908 0.686
C 1.112 -1.313 -3.190
O -1.488 0.160 3.122
H 0.380 -3.279 -2.735
H -0.430 -1.112 1.400
C 0.522 -0.704 -0.531
C -2.445 1.765 1.314
C 0.276 -1.980 -1.032
H -2.142 2.621 0.721
H 1.190 -0.006 2.834
C 1.057 0.271 -1.372
H -0.146 -2.737 -0.383
H 1.764 0.727 -3.342
N 0.052 1.001 1.261
H 1.227 1.267 -0.988
C 1.351 -0.034 -2.695
H -3.293 2.009 1.948
C 0.233 -0.419 0.896
C 1.207 0.260 1.786
H 2.152 0.592 1.380

## CS(=O)(=O)[N@@]1C[C@H]1c1ccccc1, C9H11NO2S

Rotational constants (GHz): 1.489, 0.522, 0.477

24
CS(=O)(=O)[N@@]1C[C@H]1c1ccccc1 C9H11NO2S
H -3.819 0.209 1.605
S -1.536 -0.199 1.253
H -0.032 2.077 0.809
H -1.210 2.971 -0.292
C 1.638 -2.082 -1.433
C 0.640 0.065 -0.966
C 2.875 -1.604 -1.010
H 3.738 -2.253 -1.019
C -0.554 0.961 -1.000
O -0.355 0.016 2.034
H -2.947 -0.315 3.078
H -2.772 1.362 2.497
H -0.969 1.119 -1.987
N -1.655 0.885 -0.004
H 1.978 1.560 -0.204
H 1.539 -3.104 -1.769
H 3.952 0.086 -0.240
C -2.921 0.327 2.202
C 1.880 0.540 -0.549
C -0.744 2.040 -0.006
H -0.438 -1.627 -1.725
O -1.808 -1.492 0.712
C 0.527 -1.250 -1.417
C 2.995 -0.291 -0.571